## Tautomers, computed (gas phase, 298.15 K, ±2 kJ/mol)

tautomer A: tautomer B; ΔH (A to B) (kJ/mol); ΔG (A to B) (kJ/mol)
C=C(CC=O)S(C)(=O)=O: C=C(C=CO)S(C)(=O)=O; 5.3; 9.2
C=C(CC=O)c1ccc(F)cc1: C=C(C=CO)c1ccc(F)cc1; 18.3; 20.4
C=C(CC=O)c1ccccc1: C=C(C=CO)c1ccccc1; 18.6; 20.8
C=C(O)OC=CC(=C)c1ccccc1: C=C(C=COC(C)=O)c1ccccc1; -115.7; -118.5
CC(C=CP(C)C)=C1C=CC(=N)C=C1: C=C(C=CP(C)C)c1ccc(N)cc1; -65.3; -64.6
C=C(CC#N)CC=S: C=C(C=CS)CC#N; -20.8; -19.7